**Conformers, calculated (isolated molecules, atoms numbered as in the SMILES, hydrogens last, machine-learned potential, ±0.4 kJ/mol)**

**O=C(C[N+](=O)[O-])Nc1ccccc1**

| conformer | shape | relative energy (kJ/mol) |
| --- | --- | --- |
| 1 | O1-C2-C3-N4 -146°; C2-C3-N4-O5 115°; O1-C2-N7-C8 2°; C2-N7-C8-C9 -1°; hydrogen bond N7-H···O6 2.00 Å | 0.0 |
| 2 | O1-C2-C3-N4 64°; C2-C3-N4-O5 50°; O1-C2-N7-C8 -171°; C2-N7-C8-C9 52° | 18.9 |

**O=C(O)CC(=O)NCC(F)(F)F**

| conformer | shape | relative energy (kJ/mol) |
| --- | --- | --- |
| 1 | O1-C2-O3-H13 0°; O1-C2-C4-C5 -15°; C2-C4-C5-O6 -171°; C4-C5-N7-C8 -179°; C5-N7-C8-C9 106°; hydrogen bond N7-H···O1 1.92 Å | 0.0 |
| 2 | O1-C2-O3-H13 -175°; O1-C2-C4-C5 153°; C2-C4-C5-O6 36°; C4-C5-N7-C8 -175°; C5-N7-C8-C9 106°; hydrogen bond O3-H···O6 1.75 Å | 5.1 |
| 3 | O1-C2-O3-H13 180°; O1-C2-C4-C5 -179°; C2-C4-C5-O6 -1°; C4-C5-N7-C8 -178°; C5-N7-C8-C9 106°; hydrogen bond O3-H···O6 1.70 Å | 7.5 |
| 4 | O1-C2-O3-H13 -1°; O1-C2-C4-C5 108°; C2-C4-C5-O6 -140°; C4-C5-N7-C8 175°; C5-N7-C8-C9 -104° | 9.9 |

**O=C1OCC[C@@H]1[C@@H]1CO1**

| conformer | shape | relative energy (kJ/mol) |
| --- | --- | --- |
| 1 | C5-C6-C7-C8 148° | 0.0 |
| 2 | C5-C6-C7-C8 44° | 0.7 |
| 3 | C5-C6-C7-C8 149° | 3.4 |

**CC(C)(C)C/N=C/CO**

| conformer | shape | relative energy (kJ/mol) |
| --- | --- | --- |
| 1 | C1-C2-C5-N6 -62°; C2-C5-N6-C7 120°; N6-C7-C8-O9 0°; C7-C8-O9-H24 -1°; hydrogen bond O9-H···N6 2.03 Å | 0.0 |
| 2 | C1-C2-C5-N6 -60°; C2-C5-N6-C7 179°; N6-C7-C8-O9 0°; C7-C8-O9-H24 0°; hydrogen bond O9-H···N6 2.02 Å | 6.7 |
| 3 | C1-C2-C5-N6 -61°; C2-C5-N6-C7 -123°; N6-C7-C8-O9 123°; C7-C8-O9-H24 -65° | 14.2 |
| 4 | C1-C2-C5-N6 180°; C2-C5-N6-C7 122°; N6-C7-C8-O9 121°; C7-C8-O9-H24 -65° | 14.3 |
| 5 | C1-C2-C5-N6 -61°; C2-C5-N6-C7 -124°; N6-C7-C8-O9 133°; C7-C8-O9-H24 76° | 19.7 |

**CC(C)(C)C/N=C\CO**

| conformer | shape | relative energy (kJ/mol) |
| --- | --- | --- |
| 1 | C1-C2-C5-N6 60°; C2-C5-N6-C7 -178°; N6-C7-C8-O9 175°; C7-C8-O9-H24 -68° | 0.0 |
| 2 | C1-C2-C5-N6 178°; C2-C5-N6-C7 128°; N6-C7-C8-O9 -175°; C7-C8-O9-H24 68° | 1.8 |
| 3 | C1-C2-C5-N6 64°; C2-C5-N6-C7 -112°; N6-C7-C8-O9 134°; C7-C8-O9-H24 -65° | 3.9 |
| 4 | C1-C2-C5-N6 63°; C2-C5-N6-C7 -110°; N6-C7-C8-O9 118°; C7-C8-O9-H24 -65° | 4.1 |

**c1ccc2c(c1)CCC[C@@H]1CCCCS[C@@H]21**

| conformer | shape | relative energy (kJ/mol) |
| --- | --- | --- |
| 1 | differs in other angles | 0.0 |
| 2 | differs in other angles | 5.2 |
| 3 | differs in other angles | 12.2 |
| 4 | differs in other angles | 14.2 |